Proton affinities (computed, isolated molecules, 298.15 K, ±2 kJ/mol)

CC=CCOS(C)(=O)=O:

| ion formed | atom | proton affinity (kJ/mol) |
| --- | --- | --- |
| CC=CCOS(C)(=O)=[OH+] | O | 821 |
| CC=CC[OH+]S(C)(=O)=O | O | 762 |

CC=CCP(=O)(O)O:

| ion formed | atom | proton affinity (kJ/mol) |
| --- | --- | --- |
| CC=CCP(O)(O)=[OH+] | O | 876 |
| CC=CCP(=O)(O)[OH2+] | O | 732 |

CCC=CCOOC:

| ion formed | atom | proton affinity (kJ/mol) |
| --- | --- | --- |
| CCC=CC[OH+]OC | O | 800 |
| CCC=CCO[OH+]C | O | 795 |

CCC=CCOS(C)(=O)=O:

| ion formed | atom | proton affinity (kJ/mol) |
| --- | --- | --- |
| CCC=CCOS(C)(=O)=[OH+] | O | 824 |
| CCC=CC[OH+]S(C)(=O)=O | O | 765 |

CCCC=CCC(=O)OC:

| ion formed | atom | proton affinity (kJ/mol) |
| --- | --- | --- |
| CCCC=CCC(=[OH+])OC | O | 858 |